Bond lengths and angles (calculated, isolated molecules, atoms numbered as in the SMILES, hydrogens last):

C[C@H](C#C[C@@H]1CNCS1)O[C@H]1C[C@]1(/C=N\O)Sc1ccccc1

bond: length (Å)
C1-C2: 1.517
C2-C3: 1.468
C3#C4: 1.208
C4-C5: 1.458
C5-C6: 1.552
C6-N7: 1.446
N7-C8: 1.432
C8-S9: 1.870
C2-O10: 1.431
O10-C11: 1.387
C11-C12: 1.481
C12-C13: 1.513
C13-C14: 1.480
C14=N15: 1.278
N15-O16: 1.400
C13-S17: 1.796
S17-C18: 1.776
C18:C19: 1.396
C19:C20: 1.391
C20:C21: 1.391
C21:C22: 1.391
C22:C23: 1.390
S9-C5: 1.831
C13-C11: 1.523
C23:C18: 1.395

angle: value (degrees)
C1-C2-C3: 111.3
C1-C2-O10: 107.1
C3-C2-O10: 111.0
C2-C3-C4: 178.4
C3-C4-C5: 176.4
C4-C5-C6: 112.1
C4-C5-S9: 111.7
C6-C5-S9: 104.0
C5-C6-N7: 109.1
C6-N7-C8: 107.7
N7-C8-S9: 108.0
C8-S9-C5: 91.8
C2-O10-C11: 114.1
O10-C11-C12: 116.4

C[C@H](C#CCCO)O[C@H]1CN[C@](C)(OCC(F)(F)F)[C@@H]1S(C)(=O)=O

bond: length (Å)
C1-C2: 1.515
C2-C3: 1.468
C3#C4: 1.207
C4-C5: 1.461
C5-C6: 1.529
C6-O7: 1.410
C2-O8: 1.426
O8-C9: 1.417
C9-C10: 1.538
C10-N11: 1.467
N11-C12: 1.452
C12-C13: 1.512
C12-O14: 1.426
O14-C15: 1.406
C15-C16: 1.510
C16-F17: 1.336
C16-F18: 1.338
C16-F19: 1.333
C12-C20: 1.543
C20-S21: 1.785
S21-C22: 1.763
S21=O23: 1.433
S21=O24: 1.443
C20-C9: 1.534

angle: value (degrees)
C1-C2-C3: 112.2
C1-C2-O8: 106.4
C3-C2-O8: 111.1
C2-C3-C4: 177.6
C3-C4-C5: 177.1
C4-C5-C6: 111.8
C5-C6-O7: 111.8
C2-O8-C9: 114.2
O8-C9-C10: 112.1
O8-C9-C20: 106.3
C10-C9-C20: 103.3
C9-C10-N11: 106.7
C10-N11-C12: 105.1
N11-C12-C13: 112.6